# Conformers (calculated, isolated molecules, atoms numbered as in the SMILES, hydrogens last, ±0.4 kJ/mol)

## COC(C)(C)[C@H]1CCC[C@@H]([C@](C)(c2ccncn2)C(F)F)[C@@H](F)C1

{"conformer": "1", "shape": "C1-O2-C3-C4 49°; O2-C3-C6-C7 176°; C9-C10-C11-C12 61°; C10-C11-C13-C14 121°; C10-C11-C19-F20 168°", "relative_energy_kj_per_mol": 0.00}
{"conformer": "2", "shape": "C1-O2-C3-C4 -49°; O2-C3-C6-C7 65°; C9-C10-C11-C12 61°; C10-C11-C13-C14 -58°; C10-C11-C19-F20 162°", "relative_energy_kj_per_mol": 3.15}
{"conformer": "3", "shape": "C1-O2-C3-C4 50°; O2-C3-C6-C7 175°; C9-C10-C11-C12 59°; C10-C11-C13-C14 -58°; C10-C11-C19-F20 -74°", "relative_energy_kj_per_mol": 7.91}
{"conformer": "4", "shape": "C1-O2-C3-C4 -70°; O2-C3-C6-C7 -81°; C9-C10-C11-C12 -61°; C10-C11-C13-C14 -136°; C10-C11-C19-F20 -171°", "relative_energy_kj_per_mol": 13.86}
{"conformer": "5", "shape": "C1-O2-C3-C4 -138°; O2-C3-C6-C7 180°; C9-C10-C11-C12 61°; C10-C11-C13-C14 -59°; C10-C11-C19-F20 162°", "relative_energy_kj_per_mol": 14.89}

## COCCc1cccc(Cl)c1

{"conformer": "1", "shape": "C1-O2-C3-C4 180°; O2-C3-C4-C5 180°; C3-C4-C5-C6 -90°", "relative_energy_kj_per_mol": 0.00}
{"conformer": "2", "shape": "C1-O2-C3-C4 -176°; O2-C3-C4-C5 68°; C3-C4-C5-C6 99°", "relative_energy_kj_per_mol": 0.21}
{"conformer": "3", "shape": "C1-O2-C3-C4 -178°; O2-C3-C4-C5 68°; C3-C4-C5-C6 -80°", "relative_energy_kj_per_mol": 0.21}
{"conformer": "4", "shape": "C1-O2-C3-C4 78°; O2-C3-C4-C5 177°; C3-C4-C5-C6 -87°", "relative_energy_kj_per_mol": 4.79}

## NC(=O)[C@H]1C(=O)OC[C@@H]1C=O

{"conformer": "1", "shape": "H12-N1-C2-O3 167°; N1-C2-C4-C5 39°; C8-C9-C10-O11 -4°; hydrogen bond N1-H···O6 2.04 Å", "relative_energy_kj_per_mol": 0.00}
{"conformer": "2", "shape": "H12-N1-C2-O3 169°; N1-C2-C4-C5 36°; C8-C9-C10-O11 -31°; hydrogen bond N1-H···O6 2.04 Å", "relative_energy_kj_per_mol": 0.64}
{"conformer": "3", "shape": "H12-N1-C2-O3 6°; N1-C2-C4-C5 52°; C8-C9-C10-O11 -123°; hydrogen bond N1-H···O6 2.22 Å", "relative_energy_kj_per_mol": 2.52}
{"conformer": "4", "shape": "H12-N1-C2-O3 168°; N1-C2-C4-C5 50°; C8-C9-C10-O11 10°; hydrogen bond N1-H···O6 2.16 Å", "relative_energy_kj_per_mol": 2.90}

## S[SiH2]OCc1cccs1

{"conformer": "1", "shape": "H10-S1-Si2-O3 68°; S1-Si2-O3-C4 52°; Si2-O3-C4-C5 52°; O3-C4-C5-C6 -106°", "relative_energy_kj_per_mol": 0.00}
{"conformer": "2", "shape": "H10-S1-Si2-O3 71°; S1-Si2-O3-C4 -86°; Si2-O3-C4-C5 55°; O3-C4-C5-C6 -100°", "relative_energy_kj_per_mol": 1.23}
{"conformer": "3", "shape": "H10-S1-Si2-O3 -93°; S1-Si2-O3-C4 52°; Si2-O3-C4-C5 52°; O3-C4-C5-C6 -112°", "relative_energy_kj_per_mol": 1.87}
{"conformer": "4", "shape": "H10-S1-Si2-O3 -71°; S1-Si2-O3-C4 -52°; Si2-O3-C4-C5 -54°; O3-C4-C5-C6 -78°", "relative_energy_kj_per_mol": 3.08}
{"conformer": "5", "shape": "H10-S1-Si2-O3 -68°; S1-Si2-O3-C4 -60°; Si2-O3-C4-C5 178°; O3-C4-C5-C6 -117°", "relative_energy_kj_per_mol": 6.53}

## O=C1C=C(S)C(=O)O1

{"conformer": "1", "shape": "C3-C4-S5-H10 -180°", "relative_energy_kj_per_mol": 0.00}
{"conformer": "2", "shape": "C3-C4-S5-H10 1°", "relative_energy_kj_per_mol": 9.31}

## CC(C)[C@H]1CS[C@H]2[C@@H]1CCCN2C(F)F

{"conformer": "1", "shape": "C1-C2-C4-C5 -81°; C11-N12-C13-F14 61°; S6 on C7 equatorial; C4 on C8 axial; C13 on N12 equatorial", "relative_energy_kj_per_mol": 0.00}
{"conformer": "2", "shape": "C1-C2-C4-C5 154°; C11-N12-C13-F14 60°; S6 on C7 equatorial; C4 on C8 axial; C13 on N12 equatorial", "relative_energy_kj_per_mol": 3.25}
{"conformer": "3", "shape": "C1-C2-C4-C5 55°; C11-N12-C13-F14 54°; S6 on C7 equatorial; C4 on C8 axial; C13 on N12 axial", "relative_energy_kj_per_mol": 6.00}
{"conformer": "4", "shape": "C1-C2-C4-C5 178°; C11-N12-C13-F14 60°; S6 on C7 equatorial; C4 on C8 axial; C13 on N12 equatorial", "relative_energy_kj_per_mol": 7.22}
{"conformer": "5", "shape": "C1-C2-C4-C5 58°; C11-N12-C13-F14 56°", "relative_energy_kj_per_mol": 10.73}